Conformers, calculated (gas phase, atoms numbered as in the SMILES, hydrogens last, machine-learned potential, ±0.004 eV)

**c1snnc1N[C@H]1CCNCC[C@H](CC2CCCCCC2)S1**

| conformer | shape | energy above the lowest (eV) |
| --- | --- | --- |
| 1 | N4-C5-N6-C7 162°; C5-N6-C7-C8 179°; C12-C13-C14-C15 169°; C13-C14-C15-C16 -54°; hydrogen bond N6-H···N10 2.11 Å | 0.000 |
| 2 | N4-C5-N6-C7 -158°; C5-N6-C7-C8 -83°; C12-C13-C14-C15 175°; C13-C14-C15-C16 98° | 0.012 |
| 3 | N4-C5-N6-C7 -167°; C5-N6-C7-C8 -66°; C12-C13-C14-C15 179°; C13-C14-C15-C16 -52° | 0.020 |
| 4 | N4-C5-N6-C7 -21°; C5-N6-C7-C8 90°; C12-C13-C14-C15 174°; C13-C14-C15-C16 -54° | 0.076 |
| 5 | N4-C5-N6-C7 160°; C5-N6-C7-C8 178°; C12-C13-C14-C15 173°; C13-C14-C15-C16 -179° | 0.090 |

**CN(C)c1ccccc1Cc1ccccc1**

| conformer | shape | energy above the lowest (eV) |
| --- | --- | --- |
| 1 | C1-N2-C4-C5 -21°; C8-C9-C10-C11 34°; C9-C10-C11-C12 68° | 0.000 |
| 2 | C1-N2-C4-C5 -49°; C8-C9-C10-C11 -108°; C9-C10-C11-C12 -127° | 0.005 |
| 3 | C1-N2-C4-C5 -99°; C8-C9-C10-C11 -78°; C9-C10-C11-C12 -70° | 0.026 |
| 4 | C1-N2-C4-C5 -97°; C8-C9-C10-C11 -87°; C9-C10-C11-C12 -86° | 0.032 |

**COc1ccc([C@H](O)CC(=O)CB(O)O)cc1**

| conformer | shape | energy above the lowest (eV) |
| --- | --- | --- |
| 1 | C1-O2-C3-C4 176°; C5-C6-C7-O8 41°; C6-C7-O8-H24 55°; C6-C7-C9-C10 -56°; C7-C9-C10-O11 -79°; hydrogen bond O15-H···O11 1.89 Å | 0.000 |
| 2 | C1-O2-C3-C4 174°; C5-C6-C7-O8 43°; C6-C7-O8-H24 56°; C6-C7-C9-C10 -54°; C7-C9-C10-O11 -81°; hydrogen bond O15-H···O11 1.94 Å | 0.054 |
| 3 | C1-O2-C3-C4 -178°; C5-C6-C7-O8 -142°; C6-C7-O8-H24 178°; C6-C7-C9-C10 -56°; C7-C9-C10-O11 -78°; hydrogen bond O14-H···O11 1.92 Å | 0.058 |

**Cc1ccc(/C=N/OC(=O)CP(C)C)cc1**

| conformer | shape | energy above the lowest (eV) |
| --- | --- | --- |
| 1 | C4-C5-C6-N7 -2°; C6-N7-O8-C9 -177°; N7-O8-C9-O10 4°; O8-C9-C11-P12 97°; C9-C11-P12-C13 59° | 0.000 |
| 2 | C4-C5-C6-N7 -2°; C6-N7-O8-C9 179°; N7-O8-C9-O10 4°; O8-C9-C11-P12 97°; C9-C11-P12-C13 -42° | 0.000 |
| 3 | C4-C5-C6-N7 0°; C6-N7-O8-C9 -174°; N7-O8-C9-O10 6°; O8-C9-C11-P12 98°; C9-C11-P12-C13 -42° | 0.001 |
| 4 | C4-C5-C6-N7 179°; C6-N7-O8-C9 178°; N7-O8-C9-O10 179°; O8-C9-C11-P12 -94°; C9-C11-P12-C13 44° | 0.017 |